Calculated positions (Å), a relaxed molecule. Atoms in the order of the SMILES, hydrogens last

atom x y z
C1 -2.21 1.36 -0.79
O2 -2.64 0.17 -1.44
C3 -2.60 -0.95 -0.58
C4 -1.19 -1.28 -0.14
N5 -0.88 -1.16 1.08
C6 0.52 -1.40 1.45
C7 1.31 -0.13 1.26
C8 2.20 0.01 0.21
C9 2.89 1.20 0.02
C10 2.68 2.26 0.89
Cl11 3.53 3.75 0.66
C12 1.79 2.14 1.95
C13 1.11 0.94 2.13
O14 -0.27 -1.60 -1.08
C15 -0.72 -1.97 -2.39
H16 -2.81 1.55 0.10
H17 -1.16 1.31 -0.50
H18 -2.36 2.17 -1.50
H19 -3.18 -0.77 0.33
H20 -3.04 -1.77 -1.13
H21 0.53 -1.70 2.49
H22 0.96 -2.20 0.85
H23 2.35 -0.81 -0.47
H24 3.59 1.31 -0.80
H25 1.63 2.97 2.62
H26 0.41 0.84 2.95
H27 0.18 -2.14 -2.97
H28 -1.29 -2.90 -2.35
H29 -1.32 -1.18 -2.84

Bonds of each atom but hydrogen, with their lengths:
C1: O2 1.42, H16 1.09, H17 1.09, H18 1.09
O2: C1 1.42, C3 1.41
C3: O2 1.41, C4 1.51, H19 1.09, H20 1.08
C4: C3 1.51, N5 1.26, O14 1.35
N5: C4 1.26, C6 1.47
C6: N5 1.47, C7 1.51, H21 1.08, H22 1.09
C7: C6 1.51, C8 1.38, C13 1.39
C8: C7 1.38, C9 1.39, H23 1.08
C9: C8 1.39, C10 1.39, H24 1.08
C10: C9 1.39, Cl11 1.73, C12 1.39
Cl11: C10 1.73
C12: C10 1.39, C13 1.39, H25 1.08
C13: C7 1.39, C12 1.39, H26 1.08
O14: C4 1.35, C15 1.43
C15: O14 1.43, H27 1.08, H28 1.09, H29 1.09

Double bond: C4=N5
Aromatic bonds: C7:C8, C7:C13, C8:C9, C9:C10, C10:C12, C12:C13

SMILES: COC/C(=N/Cc1ccc(Cl)cc1)OC